Proton affinities (calculated, isolated molecules, 298.15 K, ±2 kJ/mol)

**COc1cc(CN)n[nH]1**

ion formed	atom	proton affinity (kJ/mol)
COc1cc(CN)[nH+][nH]1	N	961.9
COc1cc(C[NH3+])n[nH]1	N	955.9
C[OH+]c1cc(CN)n[nH]1	O	739.1

**COc1cc(CO)[nH]n1**

ion formed	atom	proton affinity (kJ/mol)
COc1cc(CO)[nH][nH+]1	N	935.9
C[OH+]c1cc(CO)[nH]n1	O	789.6
COc1cc(C[OH2+])[nH]n1	O	774.2

**COc1cc(Cc2ccccc2)n[nH]1**

ion formed	atom	proton affinity (kJ/mol)
COc1cc(Cc2ccccc2)[nH+][nH]1	N	956.0
C[OH+]c1cc(Cc2ccccc2)n[nH]1	O	736.6

**COc1cc(OC(C)=O)n[nH]1**

ion formed	atom	proton affinity (kJ/mol)
COc1cc(OC(C)=O)[nH+][nH]1	N	928.1
COc1cc(OC(C)=[OH+])n[nH]1	O	891.6
C[OH+]c1cc(OC(C)=O)n[nH]1	O	726.5